Geometry, computed (gas phase, Å, at the energy minimum)

39
C14H18ClN3O2S
H -1.25 -0.45 2.19
S -3.51 -2.20 -2.63
H -4.46 -1.74 -0.48
H -0.96 -2.01 -0.24
C 2.80 0.16 1.13
C -1.74 2.18 0.09
C -0.97 0.57 1.92
C -4.77 -1.56 -1.50
H 3.31 -0.15 -1.03
H 1.10 -1.84 2.02
H -1.58 3.02 0.75
H 6.40 -1.55 -0.38
H 3.25 -0.14 2.07
H 1.64 -2.07 0.51
N -1.81 -1.52 -0.50
C -2.16 0.16 -1.69
C 5.09 -0.36 0.22
H -1.42 1.24 2.66
H -1.25 -1.61 -2.61
C -2.19 2.44 -1.20
O 5.50 -1.31 -0.64
C -2.09 -1.33 -1.98
C 1.33 -0.10 0.97
N 0.99 -1.52 1.07
H -5.68 -2.12 -1.71
H 0.83 1.76 1.86
H 1.04 0.24 -0.03
O 5.78 0.06 1.11
H -2.74 1.67 -3.15
N 3.31 1.38 0.51
C -1.50 0.87 0.56
H 0.89 0.42 3.00
Cl -2.47 4.09 -1.67
H 4.10 1.72 1.06
C 3.71 0.09 -0.06
H -4.94 -0.50 -1.67
C 0.56 0.71 2.00
C -1.76 -0.10 -0.39
C -2.41 1.43 -2.15

Structure: CS[C@@H]1Nc2c(CC[C@H](N)[C@@H]3N[C@H]3C(=O)O)cc(Cl)cc21

13
C4H8O
H -1.44 1.34 -0.52
O -1.50 0.48 1.38
H 1.89 0.26 0.93
C 0.04 -0.46 -1.56
H -0.74 -0.07 -2.20
C -0.77 0.98 0.26
H 0.71 -1.20 -1.99
H 0.79 -0.97 1.52
H -0.21 1.83 0.65
H 1.84 -1.32 0.14
C 0.17 -0.04 -0.30
H -2.01 -0.27 1.07
C 1.23 -0.56 0.62

Structure: C=C(C)CO

18
C4H8N2O4
H 1.82 -0.01 1.69
N -1.24 0.26 -1.61
N -1.32 -0.04 1.69
H -1.84 0.00 -2.38
C 1.01 -0.73 1.58
H 1.32 -1.69 1.98
O 1.53 1.09 -0.36
C 0.13 -0.08 -1.92
H 0.16 -1.12 -2.23
H -1.41 -0.22 0.70
H 1.22 1.40 -2.47
O 0.68 -0.93 0.20
O 0.73 0.70 -2.92
C -0.18 -0.24 2.38
O -0.06 -0.05 3.58
H -2.12 0.29 2.21
H -1.32 1.27 -1.50
C 0.89 0.10 -0.62

Structure: NC(=O)COC(=O)[C@@H](N)O

44
C14H22BN5O2
C -0.27 -0.50 3.43
H -0.36 -2.59 2.78
H 0.43 1.52 3.23
H 2.59 -2.11 0.71
C 0.02 1.14 -1.40
C -1.81 0.11 -0.20
C 1.52 -1.99 0.53
C -2.30 1.39 0.07
O -2.86 -1.50 1.55
H -0.36 3.94 -2.68
N 1.99 1.03 1.14
H 2.52 2.93 1.26
H 1.08 -3.01 0.56
C 0.16 3.63 -1.78
C 0.02 -1.59 2.64
H -3.21 1.51 0.64
H 0.93 1.01 -1.98
H -3.81 -2.58 -0.34
H -1.08 -1.26 -2.95
C 1.14 0.17 1.83
C -0.62 -0.00 -0.91
H -2.07 3.51 -0.21
H 0.98 2.72 0.70
H -0.04 -2.51 -2.93
C 2.24 -2.21 -1.72
C 0.90 -1.17 1.60
H 1.19 3.42 -2.04
H 3.26 -2.17 -1.35
H 0.13 4.47 -1.08
H 2.00 0.77 0.16
O -3.31 -1.86 -0.72
C -0.02 -1.36 -1.24
H 2.21 -1.79 -2.72
H -0.85 -0.41 4.33
N 1.67 2.40 1.38
N 0.43 0.57 2.91
B -2.67 -1.14 0.25
H -0.57 -2.13 -0.69
H 1.94 -3.27 -1.77
C -1.66 2.53 -0.42
N 1.40 -1.43 -0.82
H -2.22 -1.08 2.13
N -0.14 -1.53 -2.68
C -0.50 2.41 -1.18

Structure: Cc1ccc(B(O)O)c([C@@H](N)N(C)Cc2cc[nH]c2NN)c1

21
C6H10FN3Si
C 0.37 1.41 -1.61
H -1.61 -2.06 0.26
H -2.61 -0.61 0.30
H 2.05 -0.39 1.71
C -0.56 1.57 1.62
C 0.95 -0.71 -2.90
H -1.36 2.11 1.10
N 1.05 0.44 -3.56
C -1.79 -1.13 0.80
H -2.12 -1.38 1.81
N 0.59 -0.93 -1.65
H 0.88 -1.25 2.71
H 0.14 2.34 -1.10
H -0.86 1.45 2.66
C 1.14 -0.99 1.69
C 0.28 0.17 -0.96
N 0.74 1.54 -2.88
F 1.27 -1.77 -3.61
H 1.37 -1.92 1.16
Si -0.25 -0.10 0.85
H 0.33 2.20 1.60

Structure: C[Si](C)(C)c1cnnc(F)n1

9
C2H4O3
H 0.48 1.01 -1.48
H -1.63 -1.22 0.06
C 0.82 0.52 -0.56
O 0.31 1.18 0.57
O -1.05 0.64 0.56
C -0.74 -0.73 0.44
O 0.31 -0.79 -0.51
H 1.90 0.53 -0.46
H -0.40 -1.13 1.39

Structure: C1OCOO1